Computed reaction energies (gas phase, 298.15 K, machine-learned potential, ±3 kJ/mol)

| reaction | ΔH (kJ/mol) | Gibbs energy of reaction (kJ/mol) |
| --- | --- | --- |
| O=[N+]([O-])C1CCCCC1C(F)(F)F + 3 [H][H] (hydrogen) -> NC1CCCCC1C(F)(F)F + 2 O (water) | -437.8 | -423.8 |
| O=[N+]([O-])C1CCCCC1C(F)(F)F + ClCl (chlorine) -> O=[N+]([O-])C1C(Cl)CCCC1C(F)(F)F + Cl (hydrogen chloride) | -119.1 | -115.8 |
| O=[N+]([O-])C1CCCCC1C(F)(F)F + C (methane) -> CC1CCCCC1[N+](=O)[O-] + FC(F)F (fluoroform) | 22.8 | 14.4 |
| O=[N+]([O-])C1CCCCC1C(F)(F)F + ClCl (chlorine) -> O=[N+]([O-])C1(Cl)CCCCC1C(F)(F)F + Cl (hydrogen chloride) | -98.6 | -93.3 |